## Computed electron affinities of radicals (gas phase, 298.15 K, machine-learned potential, ±0.5 kcal/mol)

| radical | anion | electron affinity (kcal/mol) |
| --- | --- | --- |
| C[C](C=O)CC(C)(C)C | C[C-](C=O)CC(C)(C)C | 38.9 |
| C[C](C=O)CCc1ccccc1 | C[C-](C=O)CCc1ccccc1 | 39.3 |
| C[C](C=O)CN(C)C | C[C-](C=O)CN(C)C | 40.1 |
| CC(C)[S] | CC(C)[S-] | 47.4 |
| C[C](C=O)CC(F)(F)F | C[C-](C=O)CC(F)(F)F | 47.7 |
| CC(C)P([O])(=O)O | CC(C)P(=O)([O-])O | 96.2 |
| CC(C)OP([O])(=O)O | CC(C)OP(=O)([O-])O | 98.2 |
| CC(C)OS([O])(=O)=O | CC(C)OS(=O)(=O)[O-] | 108.8 |